## Reaction energies (calculated, isolated molecules, 298.15 K, ±0.03 eV)

reaction: type; heat of reaction (eV); Gibbs energy of reaction (eV)
COc1cc(N)ccn1 + ClCl ⇌ COc1nccc(N)c1Cl + Cl: chlorination of the aromatic ring; -1.240; -1.212
COc1cc(N)ccn1 + O[N+](=O)[O-] ⇌ COc1nccc(N)c1[N+](=O)[O-] + O: nitration of the aromatic ring with nitric acid; -1.138; -1.070